**Bond lengths and angles (calculated, isolated molecules, atoms numbered as in the SMILES, hydrogens last)**

C=C[C@H](N(C)C)[Si@](C)(COC)[C@@]1(C)c2nsnc2C[C@H]1OC:

bond,length (Å)
C1=C2,1.334
C2-C3,1.500
C3-N4,1.487
N4-C5,1.454
N4-C6,1.457
C3-Si7,1.898
Si7-C8,1.867
Si7-C9,1.888
C9-O10,1.424
O10-C11,1.411
Si7-C12,1.926
C12-C13,1.532
C12-C14,1.495
C14:N15,1.317
N15:S16,1.645
S16:N17,1.644
N17:C18,1.313
C18-C19,1.493
C19-C20,1.554
C20-O21,1.409
O21-C22,1.412
C20-C12,1.555
C18:C14,1.418

angle,value (degrees)
C1-C2-C3,123.7
C2-C3-N4,114.8
C2-C3-Si7,118.5
N4-C3-Si7,106.0
C3-N4-C5,110.8
C3-N4-C6,113.5
C5-N4-C6,109.3
C3-Si7-C8,107.5
C3-Si7-C9,111.8
C3-Si7-C12,114.5
C8-Si7-C9,106.4
C8-Si7-C12,110.0
C9-Si7-C12,106.3
Si7-C9-O10,111.1

C=C[C@H](N(C)C)[Si@@](C)(COC)[C@]1(C)c2nsnc2C[C@H]1OC:

bond,length (Å)
C1=C2,1.334
C2-C3,1.501
C3-N4,1.476
N4-C5,1.455
N4-C6,1.452
C3-Si7,1.902
Si7-C8,1.859
Si7-C9,1.891
C9-O10,1.420
O10-C11,1.409
Si7-C12,1.899
C12-C13,1.540
C12-C14,1.497
C14:N15,1.315
N15:S16,1.648
S16:N17,1.646
N17:C18,1.312
C18-C19,1.492
C19-C20,1.556
C20-O21,1.407
O21-C22,1.410
C20-C12,1.565
C18:C14,1.418

angle,value (degrees)
C1-C2-C3,124.2
C2-C3-N4,115.8
C2-C3-Si7,113.2
N4-C3-Si7,112.2
C3-N4-C5,111.3
C3-N4-C6,113.4
C5-N4-C6,109.9
C3-Si7-C8,108.0
C3-Si7-C9,113.3
C3-Si7-C12,107.6
C8-Si7-C9,109.3
C8-Si7-C12,110.6
C9-Si7-C12,108.1
Si7-C9-O10,107.3

C=C[C@](N)(Cl)[C@](CF)(Sc1n[nH]nc1CC)C(F)F:

bond,length (Å)
C1=C2,1.329
C2-C3,1.509
C3-N4,1.414
C3-Cl5,1.863
C3-C6,1.565
C6-C7,1.532
C7-F8,1.382
C6-S9,1.846
S9-C10,1.748
C10:N11,1.339
N11:N12,1.315
N12:N13,1.326
N13:C14,1.332
C14-C15,1.488
C15-C16,1.528
C6-C17,1.537
C17-F18,1.348
C17-F19,1.364
C14:C10,1.410

angle,value (degrees)
C1-C2-C3,127.4
C2-C3-N4,108.0
C2-C3-Cl5,109.0
C2-C3-C6,110.7
N4-C3-Cl5,111.4
N4-C3-C6,111.2
Cl5-C3-C6,106.6
C3-C6-C7,108.0
C3-C6-S9,104.4
C3-C6-C17,112.1
C7-C6-S9,113.2
C7-C6-C17,108.8
S9-C6-C17,110.3
C6-C7-F8,111.1

C=C[C@](N)(N(C)C)n1ncnn1:

bond,length (Å)
C1=C2,1.331
C2-C3,1.510
C3-N4,1.427
C3-N5,1.463
N5-C6,1.458
N5-C7,1.459
C3-N8,1.500
N8:N9,1.323
N9:C10,1.325
C10:N11,1.348
N11:N12,1.312
N12:N8,1.321

angle,value (degrees)
C1-C2-C3,122.8
C2-C3-N4,111.6
C2-C3-N5,114.4
C2-C3-N8,107.5
N4-C3-N5,107.5
N4-C3-N8,110.1
N5-C3-N8,105.5
C3-N5-C6,114.2
C3-N5-C7,112.4
C6-N5-C7,109.7
C3-N8-N9,121.3
C3-N8-N12,124.8
N9-N8-N12,113.8
N8-N9-C10,101.3